Effects of one substituent (calculated, isolated molecules, 298.15 K, ±0.02 eV):

Bond dissociation enthalpy:

| substituent | molecule | product | bond dissociation enthalpy (eV) |
| --- | --- | --- | --- |
| dimethylamino | CN(C)c1cccc(C(=O)CCO)c1 | CN(C)c1c[c]cc(C(=O)CCO)c1 + [H] | 4.878 |
| tert-butyl | CC(C)(C)c1cccc(C(=O)CCO)c1 | CC(C)(C)c1c[c]cc(C(=O)CCO)c1 + [H] | 4.887 |
| methyl | Cc1cccc(C(=O)CCO)c1 | Cc1c[c]cc(C(=O)CCO)c1 + [H] | 4.891 |
| acetamido | CC(=O)Nc1cccc(C(=O)CCO)c1 | CC(=O)Nc1c[c]cc(C(=O)CCO)c1 + [H] | 4.896 |
| methylthio | CSc1cccc(C(=O)CCO)c1 | CSc1c[c]cc(C(=O)CCO)c1 + [H] | 4.898 |
| methoxycarbonyl | COC(=O)c1cccc(C(=O)CCO)c1 | COC(=O)c1c[c]cc(C(=O)CCO)c1 + [H] | 4.905 |
| formyl | O=Cc1cccc(C(=O)CCO)c1 | O=Cc1c[c]cc(C(=O)CCO)c1 + [H] | 4.910 |
| cyano | N#Cc1cccc(C(=O)CCO)c1 | N#Cc1c[c]cc(C(=O)CCO)c1 + [H] | 4.923 |

Deprotonation enthalpy:

| substituent | molecule | product | deprotonation enthalpy (eV) |
| --- | --- | --- | --- |
| cyano | N#Cc1c[nH]c(CO)n1 | N#Cc1c[n-]c(CO)n1 | 14.092 |
| acetyl | CC(=O)c1c[nH]c(CO)n1 | CC(=O)c1c[n-]c(CO)n1 | 14.338 |
| chloro | OCc1nc(Cl)c[nH]1 | OCc1nc(Cl)c[n-]1 | 14.471 |
| acetamido | CC(=O)Nc1c[nH]c(CO)n1 | CC(=O)Nc1c[n-]c(CO)n1 | 14.572 |
| isopropyl | CC(C)c1c[nH]c(CO)n1 | CC(C)c1c[n-]c(CO)n1 | 14.841 |
| ethyl | CCc1c[nH]c(CO)n1 | CCc1c[n-]c(CO)n1 | 14.862 |
| methyl | Cc1c[nH]c(CO)n1 | Cc1c[n-]c(CO)n1 | 14.895 |
| amino | Nc1c[nH]c(CO)n1 | Nc1c[n-]c(CO)n1 | 14.915 |

| substituent | molecule | product | deprotonation enthalpy (eV) |
| --- | --- | --- | --- |
| nitro | NC(Cc1ccccc1)C[N+](=O)[O-] | [NH-]C(Cc1ccccc1)C[N+](=O)[O-] | 16.176 |
| hydroxy | NC(CO)Cc1ccccc1 | [NH-]C(CO)Cc1ccccc1 | 16.380 |
| cyano | N#CCC(N)Cc1ccccc1 | N#CCC([NH-])Cc1ccccc1 | 16.380 |
| tert-butyl | CC(C)(C)CC(N)Cc1ccccc1 | CC(C)(C)CC([NH-])Cc1ccccc1 | 16.713 |
| isopropyl | CC(C)CC(N)Cc1ccccc1 | CC(C)CC([NH-])Cc1ccccc1 | 16.781 |
| cyclopropyl | NC(Cc1ccccc1)CC1CC1 | [NH-]C(Cc1ccccc1)CC1CC1 | 16.839 |
| ethyl | CCCC(N)Cc1ccccc1 | CCCC([NH-])Cc1ccccc1 | 16.849 |
| methoxy | COCC(N)Cc1ccccc1 | COCC([NH-])Cc1ccccc1 | 16.852 |